Geometry and vibrations (calculated, isolated molecules, Å, at the energy minimum)

C[S@@](=O)[C@@H]1CC[C@@H]1c1ccncc1, C10H13NOS:

Frequencies (harmonic, cm-1): 34, 69, 89, 117, 166, 206, 221, 235, 242, 331, 347, 386, 395, 472, 527, 578, 651, 673, 685, 705, 750, 762, 832, 886, 888, 922, 950, 955, 970, 979, 996, 1004, 1011, 1032, 1038, 1085, 1095, 1103, 1119, 1191, 1225, 1228, 1246, 1250, 1267, 1273, 1284, 1300, 1332, 1349, 1393, 1448, 1455, 1470, 1473, 1495, 1534, 1606, 1647, 3044, 3052, 3071, 3080, 3087, 3133, 3150, 3154, 3159, 3166, 3174, 3185, 3212
Zero-point energy: 560 kJ/mol
Entropy at 298.15 K (vibrations below 60 cm^-1 counted as 60): 456.1 J/(mol K)
Rotational constants (GHz): 1.328, 0.488, 0.439

26
C10H13NOS
H -0.657 1.972 0.797
C -0.612 0.090 -1.301
H 2.331 -1.993 2.239
S 0.258 -1.040 1.520
H 2.186 -0.451 0.298
C 0.527 0.786 -0.620
O -0.752 -0.225 2.246
H 1.208 1.531 2.294
H 1.279 1.029 -1.373
C 1.420 1.488 1.228
H 0.447 2.987 -0.163
H 0.554 -0.489 -3.019
H -3.873 -0.765 -1.024
C -1.467 -1.192 -3.148
H -2.110 0.431 0.217
H 1.896 -0.525 3.181
C -1.888 0.001 -0.748
C -0.413 -0.528 -2.535
H 2.393 1.929 1.024
C 1.283 0.101 0.561
C -2.878 -0.686 -1.443
C 0.306 2.012 0.295
N -2.692 -1.280 -2.624
H 1.049 -2.065 3.476
C 1.528 -1.442 2.726
H -1.323 -1.675 -4.106

C[S@@](=O)[C@@H]1CC[C@H]1c1ccncc1, C10H13NOS:

Frequencies (harmonic, cm-1): 29, 48, 62, 123, 146, 187, 214, 226, 246, 328, 343, 385, 401, 491, 496, 560, 622, 676, 699, 721, 760, 790, 831, 881, 886, 928, 942, 951, 959, 981, 992, 1004, 1010, 1020, 1086, 1092, 1097, 1107, 1117, 1183, 1224, 1236, 1244, 1248, 1262, 1268, 1275, 1308, 1330, 1350, 1403, 1448, 1454, 1475, 1487, 1506, 1533, 1609, 1648, 3042, 3065, 3069, 3071, 3079, 3129, 3142, 3147, 3159, 3167, 3172, 3185, 3192
Zero-point energy: 560 kJ/mol
Entropy at 298.15 K (vibrations below 60 cm^-1 counted as 60): 463.5 J/(mol K)
Rotational constants (GHz): 1.440, 0.393, 0.367

26
C10H13NOS
C 1.633 -0.167 -3.326
C 0.381 0.937 2.439
C -0.344 -1.242 1.838
C 0.693 0.429 3.696
N 0.512 -0.844 4.049
H -0.310 1.662 0.035
O 1.167 2.115 -2.086
C -0.155 0.090 1.474
H 1.109 1.079 4.455
H -2.658 1.055 -0.395
C -0.507 0.591 0.111
H 0.700 0.008 -3.858
H 0.352 -1.148 -0.949
H -1.189 1.063 -2.419
C -1.899 0.285 -0.499
H -1.571 -0.679 -2.528
H 0.556 1.981 2.218
H -2.289 -0.661 -0.127
H -0.143 -2.686 3.413
H 2.469 0.231 -3.895
C 0.108 -0.100 -1.131
S 1.581 0.724 -1.768
H -0.757 -1.960 1.141
C 0.000 -1.654 3.118
C -1.223 0.118 -1.876
H 1.784 -1.228 -3.131

C[S@@](=O)[C@H]1CC[C@@H]1c1ccncc1, C10H13NOS:

Frequencies (harmonic, cm-1): 39, 43, 66, 121, 156, 176, 214, 228, 268, 313, 341, 385, 404, 476, 497, 567, 623, 676, 700, 721, 760, 788, 831, 880, 887, 933, 946, 949, 958, 982, 996, 1005, 1010, 1011, 1085, 1092, 1099, 1106, 1115, 1186, 1222, 1237, 1244, 1247, 1264, 1268, 1275, 1307, 1333, 1349, 1405, 1449, 1451, 1474, 1487, 1506, 1532, 1608, 1647, 3044, 3063, 3070, 3075, 3078, 3131, 3145, 3150, 3159, 3169, 3172, 3186, 3190
Zero-point energy: 560 kJ/mol
Entropy at 298.15 K (vibrations below 60 cm^-1 counted as 60): 462.3 J/(mol K)
Rotational constants (GHz): 1.278, 0.461, 0.401

26
C10H13NOS
O -1.058 2.384 -2.041
C -0.740 1.417 0.391
H 1.833 2.703 -1.867
C 1.817 -2.174 1.364
C 1.685 -2.681 -0.846
S -0.273 2.675 -0.814
H 0.479 -0.699 2.149
H 2.298 -2.355 2.317
C -2.184 -0.120 0.751
H -2.835 1.824 -0.015
C -2.227 1.422 0.794
C -0.918 -0.027 -0.140
H 0.222 -1.642 -2.028
C 0.793 -1.241 1.266
H -3.039 -0.643 0.331
N 2.272 -2.893 0.334
H 1.330 1.038 -1.473
H -2.488 1.905 1.731
C 0.185 -1.020 0.031
H 2.059 -3.267 -1.675
H -0.062 1.486 1.243
H -1.214 0.039 -1.189
C 0.653 -1.770 -1.044
H 1.966 2.115 -0.187
C 1.390 2.062 -1.110
H -1.943 -0.540 1.726

CS[C@@H]1CC[C@@H]1C(F)F, C6H10F2S:

Frequencies (harmonic, cm-1): 61, 92, 116, 135, 162, 192, 221, 308, 386, 406, 510, 578, 672, 706, 743, 811, 900, 949, 970, 981, 987, 1020, 1067, 1090, 1111, 1117, 1182, 1215, 1234, 1252, 1270, 1277, 1299, 1326, 1366, 1397, 1452, 1477, 1486, 1497, 1505, 3051, 3071, 3072, 3078, 3089, 3110, 3128, 3140, 3146, 3158
Zero-point energy: 404 kJ/mol
Entropy at 298.15 K (vibrations below 60 cm^-1 counted as 60): 411.1 J/(mol K)
Rotational constants (GHz): 1.720, 1.164, 0.791

19
C6H10F2S
H -1.020 -0.212 1.679
H 0.055 2.269 0.243
F 1.284 -1.268 1.711
H -2.640 0.904 -0.292
C -0.349 0.241 0.948
H 1.809 0.375 0.712
C 1.235 -1.806 -1.539
H -1.314 2.231 1.370
H 1.674 -1.930 -0.553
H 0.477 -2.570 -1.703
C 1.055 0.049 1.426
C -0.786 1.677 0.600
S 0.518 -0.166 -1.754
H -1.296 -1.146 -0.559
C -1.606 1.096 -0.572
H -1.584 1.628 -1.520
H 2.011 -1.910 -2.294
C -0.762 -0.200 -0.487
F 1.239 0.738 2.586

CS[C@@H]1CC[C@H]1C(F)F, C6H10F2S:

Frequencies (harmonic, cm-1): 47, 68, 109, 149, 170, 198, 220, 316, 344, 407, 537, 562, 698, 728, 746, 828, 924, 943, 965, 978, 984, 1007, 1038, 1089, 1115, 1124, 1184, 1218, 1238, 1257, 1262, 1272, 1302, 1360, 1371, 1409, 1427, 1477, 1489, 1496, 1509, 3049, 3069, 3077, 3078, 3086, 3094, 3133, 3139, 3146, 3156
Zero-point energy: 404 kJ/mol
Entropy at 298.15 K (vibrations below 60 cm^-1 counted as 60): 413.2 J/(mol K)
Rotational constants (GHz): 1.681, 1.164, 0.785

19
C6H10F2S
H 0.124 2.137 -1.898
H 1.118 -0.488 0.605
C 0.409 1.187 -1.444
H -1.038 2.516 1.135
H -0.292 -3.679 -0.975
C 0.122 -2.684 -0.833
S -0.781 -1.940 0.537
H -1.445 0.713 -0.541
H 1.179 -2.770 -0.591
H 0.710 2.204 1.049
F 1.732 1.263 -1.129
C 0.037 -0.353 0.654
H -0.005 -2.107 -1.745
F 0.292 0.221 -2.398
H -1.393 0.278 2.172
H 0.278 0.425 2.757
C -0.363 0.488 1.883
C -0.278 1.752 1.000
C -0.406 0.837 -0.238

CS[C@@H]1CC[C@@H]1C(N)=O, C6H11NOS:

Frequencies (harmonic, cm-1): 53, 101, 121, 141, 169, 229, 284, 304, 386, 434, 463, 516, 566, 619, 722, 732, 746, 807, 899, 929, 948, 975, 982, 999, 1048, 1077, 1087, 1137, 1198, 1234, 1256, 1266, 1277, 1287, 1309, 1364, 1420, 1476, 1479, 1493, 1500, 1636, 1758, 3056, 3072, 3082, 3082, 3092, 3141, 3146, 3156, 3158, 3574, 3702
Zero-point energy: 441 kJ/mol
Entropy at 298.15 K (vibrations below 60 cm^-1 counted as 60): 408.5 J/(mol K)
Rotational constants (GHz): 1.732, 1.318, 0.996

20
C6H11NOS
H -1.433 -0.386 -2.733
N -1.437 -0.752 -1.796
H -0.007 1.649 -1.356
O 0.823 -0.847 -1.847
S -1.275 1.527 0.718
H 1.884 -1.806 0.185
H -0.759 3.175 -0.865
C -0.360 0.047 1.170
C 1.123 -1.466 0.879
C 1.174 0.021 1.297
H 1.064 -2.130 1.739
H -1.043 -1.971 0.450
C -0.270 -1.227 0.266
H 0.722 2.634 -0.066
H 1.594 0.283 2.264
H -0.812 -0.252 2.116
H 1.649 0.611 0.516
C -0.211 2.303 -0.514
C -0.214 -0.922 -1.215
H -2.211 -0.491 -1.209